## Computed bonds broken and formed (gas phase, 298.15 K, bond dissociation enthalpies in kcal/mol, ±0.5 kcal/mol)

CN(CCl)C(=O)CN + OO -> O + CN(C(=O)CN)C(O)Cl; broken H-C in CN(CCl)C(=O)CN 95.7, O-O in OO 50.1; formed H-O in O 118.6, C-O in CN(C(=O)CN)C(O)Cl 96.4; ΔH 145.8 - 215.0 = -69.2 kcal/mol